Reaction enthalpies from bond strengths (calculated, isolated molecules, 298.15 K, bond dissociation enthalpies in kJ/mol, machine-learned potential, ±2 kJ/mol)

C#CC(C)Cc1ccccc1 + bromine, BrBr → BrCc1ccccc1 + C#CC(C)Br; broken C-C in C#CC(C)Cc1ccccc1 275.4, Br-Br in bromine, BrBr 192.5; formed C-Br in BrCc1ccccc1 244.8, C-Br in C#CC(C)Br 238.5; ΔH 467.9 - 483.3 = -15.4 kJ/mol

C#CCC(C)C#C + bromine, BrBr → C#CC(C)Br + C#CCBr; broken C-C in C#CCC(C)C#C 279.5, Br-Br in bromine, BrBr 192.5; formed C-Br in C#CC(C)Br 238.5, C-Br in C#CCBr 236.6; ΔH 472.0 - 475.1 = -3.1 kJ/mol

C#CCC(C)C(=O)OC + hydrogen, [H][H] → COC(=O)C(C)C + acetylene, C#C; broken C-C in C#CCC(C)C(=O)OC 526.0, H-H in hydrogen, [H][H] 435.4; formed C-H in COC(=O)C(C)C 427.1, C-H in acetylene, C#C 557.2; ΔH 961.4 - 984.3 = -22.9 kJ/mol

C#CCC(C)C(C)(C)C + hydrogen, [H][H] → isobutane, CC(C)C + C#CCCC; broken C-C in C#CCC(C)C(C)(C)C 349.4, H-H in hydrogen, [H][H] 435.4; formed C-H in isobutane, CC(C)C 404.9, C-H in C#CCCC 417.0; ΔH 784.8 - 821.9 = -37.1 kJ/mol